Computed bonds broken and formed (gas phase, 298.15 K, bond dissociation enthalpies in kcal/mol, machine-learned potential, ±0.6 kcal/mol)

CC(=O)Nc1ncccc1CN + S -> NS + CC(=O)Nc1ncccc1C; broken N-C in CC(=O)Nc1ncccc1CN 76.2, S-H in S 90.9; formed N-S in NS 66.6, C-H in CC(=O)Nc1ncccc1C 90.7; ΔH 167.1 - 157.3 = 9.8 kcal/mol

CC(=O)Nc1ncccc1CO + O -> OCO + CC(=O)Nc1ccccn1; broken C-C in CC(=O)Nc1ncccc1CO 100.8, O-H in O 118.6; formed C-O in OCO 98.7, C-H in CC(=O)Nc1ccccn1 114.2; ΔH 219.4 - 212.9 = 6.5 kcal/mol

CC(=O)Nc1ncccc1Cc1ccccc1 + CCl -> Cc1ccccc1 + CC(=O)Nc1ncccc1CCl; broken C-C in CC(=O)Nc1ncccc1Cc1ccccc1 92.8, C-Cl in CCl 83.6; formed C-C in Cc1ccccc1 103.0, C-Cl in CC(=O)Nc1ncccc1CCl 72.0; ΔH 176.4 - 175.0 = 1.4 kcal/mol

CC(=O)Nc1ncccc1Cl + O -> CC(=O)Nc1ncc(O)cc1Cl + [H][H]; broken C-H in CC(=O)Nc1ncccc1Cl 114.7, O-H in O 118.6; formed C-O in CC(=O)Nc1ncc(O)cc1Cl 110.9, H-H in [H][H] 104.1; ΔH 233.3 - 215.0 = 18.3 kcal/mol

CC(=O)Nc1ncccc1O + [H][H] -> O=CNc1ncccc1O + C; broken C-C in CC(=O)Nc1ncccc1O 92.3, H-H in [H][H] 104.1; formed C-H in O=CNc1ncccc1O 97.7, C-H in C 104.7; ΔH 196.4 - 202.4 = -6.0 kcal/mol

CC(=O)Oc1cccnc1CO + C -> CC(=O)Oc1cccnc1C + CO; broken C-C in CC(=O)Oc1cccnc1CO 99.0, C-H in C 104.7; formed C-C in CC(=O)Oc1cccnc1C 101.5, C-H in CO 96.0; ΔH 203.7 - 197.5 = 6.2 kcal/mol